**Vibrations of CP(C)[C@H]1CCCCC[C@@H]1C(=O)N[C@H]1NCCO1, C13H25N2O2P, calculated (isolated molecules, harmonic)**

Vibrational wavenumbers, cm⁻¹: 17, 26, 33, 41, 55, 80, 98, 132, 150, 171, 185, 203, 230, 247, 252, 262, 268, 285, 290, 336, 342, 392, 405, 439, 469, 493, 508, 571, 637, 665, 685, 701, 723, 749, 771, 801, 825, 831, 837, 860, 872, 889, 901, 919, 927, 953, 961, 962, 983, 990, 999, 1022, 1042, 1067, 1092, 1108, 1111, 1137, 1149, 1154, 1166, 1180, 1198, 1218, 1242, 1254, 1257, 1260, 1282, 1299, 1316, 1326, 1331, 1333, 1338, 1368, 1379, 1381, 1383, 1391, 1399, 1403, 1405, 1427, 1451, 1465, 1470, 1476, 1486, 1488, 1491, 1494, 1504, 1511, 1517, 1525, 1540, 1745, 2995, 3010, 3011, 3017, 3025, 3026, 3029, 3030, 3035, 3038, 3060, 3062, 3066, 3068, 3070, 3074, 3080, 3112, 3114, 3121, 3128, 3131, 3133, 3574, 3638
Zero-point energy: 238.2 kcal/mol
Entropy at 298.15 K (vibrations below 60 cm^-1 counted as 60): 601.6 J/(mol K)
Rotational constants (GHz): 0.596, 0.225, 0.176